## Computed conformers (isolated molecules, atoms numbered as in the SMILES, hydrogens last, ±0.004 eV)

### CS(=O)(=O)Cc1csnc1Cl

conformer,shape,relative energy (eV)
1,C1-S2-C5-C6 -60°; S2-C5-C6-C7 -71°,0.000
2,C1-S2-C5-C6 -176°; S2-C5-C6-C7 -69°,0.080
3,C1-S2-C5-C6 65°; S2-C5-C6-C7 -92°,0.120
4,C1-S2-C5-C6 180°; S2-C5-C6-C7 0°,0.124

17
CS(=O)(=O)Cc1csnc1Cl conformer 1, 0.000 eV
C -1.63 1.17 0.50
S -1.46 0.14 -0.93
O -0.84 0.92 -1.96
O -2.72 -0.51 -1.17
C -0.30 -1.12 -0.42
C 1.02 -0.55 -0.03
C 1.95 -0.00 -0.88
S 3.28 0.54 0.02
N 2.69 0.09 1.48
C 1.52 -0.46 1.30
Cl 0.62 -1.02 2.66
H -2.33 1.95 0.23
H -2.02 0.57 1.32
H -0.66 1.60 0.75
H -0.23 -1.75 -1.31
H -0.76 -1.68 0.38
H 1.88 0.11 -1.95

17
CS(=O)(=O)Cc1csnc1Cl conformer 2, 0.080 eV
C 0.71 -0.84 -2.54
S 0.08 -1.02 -0.90
O 1.04 -1.77 -0.13
O -1.28 -1.47 -0.99
C 0.06 0.66 -0.30
C -0.37 0.66 1.13
C -1.63 0.37 1.59
S -1.63 0.45 3.29
N -0.05 0.86 3.44
C 0.48 0.92 2.24
Cl 2.14 1.33 2.07
H 0.74 -1.85 -2.96
H 0.04 -0.22 -3.12
H 1.71 -0.43 -2.50
H -0.63 1.21 -0.94
H 1.07 1.06 -0.40
H -2.49 0.09 1.01

17
CS(=O)(=O)Cc1csnc1Cl conformer 3, 0.120 eV
C -1.03 1.79 -0.70
S 0.26 1.60 0.50
O 0.00 2.52 1.57
O 1.51 1.61 -0.19
C -0.01 -0.04 1.17
C 0.20 -1.13 0.18
C -0.76 -1.68 -0.63
S -0.06 -2.86 -1.62
N 1.47 -2.68 -1.03
C 1.45 -1.75 -0.11
Cl 2.89 -1.36 0.73
H -2.00 1.69 -0.21
H -0.89 1.06 -1.49
H -0.91 2.80 -1.09
H 0.71 -0.09 1.99
H -1.02 -0.04 1.59
H -1.81 -1.45 -0.66

17
CS(=O)(=O)Cc1csnc1Cl conformer 4, 0.124 eV
C -1.25 -0.49 2.45
S -1.22 0.12 0.80
O -1.36 1.55 0.85
O -2.13 -0.65 0.01
C 0.44 -0.26 0.29
C 0.73 0.17 -1.12
C -0.10 0.80 -2.01
S 0.74 1.05 -3.47
N 2.15 0.37 -2.97
C 1.99 -0.04 -1.74
Cl 3.29 -0.81 -0.92
H -2.25 -0.28 2.82
H -1.08 -1.57 2.44
H -0.51 0.03 3.05
H 0.57 -1.34 0.39
H 1.12 0.23 0.99
H -1.12 1.11 -1.87

### CS(=O)(=O)Cc1onnc1Oc1ccn[nH]1

conformer,shape,relative energy (eV)
1,C1-S2-C5-C6 60°; S2-C5-C6-O7 -92°; N9-C10-O11-C12 -156°; C10-O11-C12-C13 85°; hydrogen bond N16-H···O4 2.11 Å,0.000
2,C1-S2-C5-C6 -161°; S2-C5-C6-O7 -83°; N9-C10-O11-C12 -171°; C10-O11-C12-C13 97°; hydrogen bond N16-H···O4 2.04 Å,0.019
3,C1-S2-C5-C6 -72°; S2-C5-C6-O7 73°; N9-C10-O11-C12 -72°; C10-O11-C12-C13 -43°,0.091
4,C1-S2-C5-C6 -60°; S2-C5-C6-O7 96°; N9-C10-O11-C12 -59°; C10-O11-C12-C13 -114°,0.115

### CS(=O)(=O)Cn1cnnc1F

conformer,shape,relative energy (eV)
1,C1-S2-C5-N6 59°; S2-C5-N6-C7 72°,0.000
2,C1-S2-C5-N6 64°; S2-C5-N6-C7 -90°,0.080
3,C1-S2-C5-N6 -177°; S2-C5-N6-C7 -74°,0.113

17
CS(=O)(=O)Cn1cnnc1F conformer 1, 0.000 eV
C 1.10 0.16 1.71
S 1.70 -0.03 0.06
O 2.80 -0.95 0.06
O 1.82 1.26 -0.54
C 0.36 -0.88 -0.79
N -0.86 -0.13 -0.75
C -1.21 1.03 -1.40
N -2.38 1.44 -1.02
N -2.86 0.54 -0.06
C -1.93 -0.34 0.06
F -1.94 -1.39 0.86
H 1.91 0.63 2.25
H 0.23 0.81 1.70
H 0.88 -0.81 2.13
H 0.72 -0.99 -1.81
H 0.22 -1.86 -0.34
H -0.57 1.51 -2.12

17
CS(=O)(=O)Cn1cnnc1F conformer 2, 0.080 eV
C 1.89 0.17 -0.93
S 0.91 1.41 -0.14
O 0.99 2.62 -0.90
O 1.20 1.38 1.26
C -0.79 0.83 -0.36
N -1.04 -0.41 0.31
C -0.91 -1.69 -0.17
N -1.14 -2.56 0.77
N -1.42 -1.86 1.94
C -1.35 -0.62 1.62
F -1.57 0.40 2.41
H 1.76 -0.77 -0.42
H 2.92 0.52 -0.83
H 1.62 0.11 -1.98
H -1.39 1.63 0.07
H -0.99 0.75 -1.42
H -0.68 -1.91 -1.20

17
CS(=O)(=O)Cn1cnnc1F conformer 3, 0.113 eV
C -1.55 -0.57 2.19
S -0.92 -0.81 0.56
O -1.95 -0.50 -0.39
O -0.22 -2.06 0.51
C 0.33 0.49 0.44
N 0.89 0.47 -0.88
C 1.77 -0.41 -1.45
N 1.99 -0.11 -2.69
N 1.23 1.02 -3.00
C 0.60 1.31 -1.92
F -0.23 2.31 -1.73
H -2.29 -1.36 2.33
H -2.03 0.40 2.25
H -0.75 -0.68 2.91
H -0.15 1.45 0.61
H 1.09 0.30 1.19
H 2.19 -1.25 -0.92

### CS(=O)(=O)c1[nH]cc(N)c1C=O

conformer,shape,relative energy (eV)
1,C1-S2-C5-N6 -102°; C7-C8-N9-H18 -34°; C8-C10-C11-O12 3°; hydrogen bond N9-H···O12 2.14 Å,0.000
2,C1-S2-C5-N6 -121°; C7-C8-N9-H18 -17°; C8-C10-C11-O12 171°,0.161